## Conformers, calculated (isolated molecules, atoms numbered as in the SMILES, hydrogens last, from a machine-learned potential, ±0.4 kJ/mol)

### C[Si](C)(C)c1ccc([C@@H](O)[C@H]2CS2)c2nc(S(N)(=O)=O)nnc12

conformer: shape, energy above the lowest (kJ/mol)
1: C1-Si2-C5-C6 -119°; C7-C8-C9-O10 -11°; C8-C9-O10-H36 86°; C8-C9-C11-C12 -162°; N15-C16-S17-N18 133°, 0.0
2: C1-Si2-C5-C6 0°; C7-C8-C9-O10 -16°; C8-C9-O10-H36 175°; C8-C9-C11-C12 101°; N15-C16-S17-N18 133°, 0.3
3: C1-Si2-C5-C6 0°; C7-C8-C9-O10 138°; C8-C9-O10-H36 57°; C8-C9-C11-C12 -165°; N15-C16-S17-N18 16°; hydrogen bond O10-H···N15 2.02 Å, 9.7

### C[Si](C)(C)c1ccc([C@@H](O)c2ncncn2)nc1

1: C1-Si2-C5-C6 115°; C7-C8-C9-O10 161°; C8-C9-O10-H31 27°; C8-C9-C11-N12 90°; hydrogen bond O10-H···N17 2.05 Å, 0.0
2: C1-Si2-C5-C6 8°; C7-C8-C9-O10 165°; C8-C9-O10-H31 24°; C8-C9-C11-N12 94°; hydrogen bond O10-H···N17 2.02 Å, 0.0
3: C1-Si2-C5-C6 20°; C7-C8-C9-O10 162°; C8-C9-O10-H31 26°; C8-C9-C11-N12 91°; hydrogen bond O10-H···N17 2.04 Å, 0.3
4: C1-Si2-C5-C6 -173°; C7-C8-C9-O10 -40°; C8-C9-O10-H31 118°; C8-C9-C11-N12 64°; hydrogen bond O10-H···N16 1.98 Å, 5.4
5: C1-Si2-C5-C6 105°; C7-C8-C9-O10 -39°; C8-C9-O10-H31 113°; C8-C9-C11-N12 68°; hydrogen bond O10-H···N16 1.99 Å, 5.7

### C[Si](C)(C)c1ccc(/C=C\c2ccnnc2)cc1

1: C1-Si2-C5-C6 -132°; C7-C8-C9-C10 137°; C9-C10-C11-C12 -36°, 0.0
2: C1-Si2-C5-C6 130°; C7-C8-C9-C10 42°; C9-C10-C11-C12 -144°, 0.5
3: C1-Si2-C5-C6 139°; C7-C8-C9-C10 42°; C9-C10-C11-C12 -143°, 0.8
4: C1-Si2-C5-C6 -141°; C7-C8-C9-C10 140°; C9-C10-C11-C12 145°, 0.8